**Computed vibrations (isolated molecules, harmonic)**

F[C@@H]1CC[C@H](Cc2ccccc2)CC1, C13H17F:

Harmonic vibrations (cm^-1): 32, 45, 62, 104, 194, 205, 230, 275, 347, 365, 387, 411, 423, 453, 500, 538, 595, 629, 692, 711, 759, 784, 813, 830, 847, 859, 898, 924, 944, 949, 982, 983, 986, 1004, 1019, 1050, 1058, 1077, 1090, 1107, 1116, 1134, 1172, 1183, 1194, 1198, 1217, 1235, 1272, 1298, 1311, 1330, 1344, 1356, 1366, 1379, 1382, 1395, 1400, 1401, 1416, 1475, 1486, 1486, 1488, 1494, 1505, 1533, 1632, 1654, 2987, 3024, 3028, 3032, 3032, 3035, 3068, 3070, 3078, 3086, 3091, 3094, 3165, 3170, 3184, 3194, 3206
Zero-point energy: 715.1 kJ/mol
Entropy at 298.15 K (vibrations below 60 cm^-1 counted as 60): 459.5 J/(mol K)
Rotational constants (GHz): 1.739, 0.318, 0.304

F[C@@H]1CC[C@@H](Cc2ccccc2)CC1, C13H17F:

Harmonic vibrations (cm^-1): 33, 48, 55, 112, 198, 223, 245, 251, 341, 348, 393, 411, 415, 463, 478, 507, 596, 602, 629, 711, 758, 799, 806, 830, 857, 860, 915, 928, 936, 968, 987, 998, 1004, 1019, 1036, 1050, 1064, 1075, 1084, 1114, 1128, 1136, 1173, 1178, 1199, 1213, 1235, 1239, 1281, 1284, 1307, 1331, 1341, 1344, 1349, 1356, 1372, 1392, 1400, 1413, 1414, 1486, 1487, 1493, 1495, 1501, 1513, 1533, 1632, 1655, 2996, 3008, 3015, 3025, 3031, 3038, 3044, 3068, 3074, 3086, 3095, 3100, 3165, 3169, 3185, 3194, 3207
Zero-point energy: 714.9 kJ/mol
Entropy at 298.15 K (vibrations below 60 cm^-1 counted as 60): 460.3 J/(mol K)
Rotational constants (GHz): 1.740, 0.299, 0.287

F[C@@H]1CC[C@@H](Oc2ccccc2)CC1, C12H15FO:

Harmonic vibrations (cm^-1): 34, 62, 79, 148, 206, 237, 258, 270, 312, 347, 420, 441, 446, 481, 498, 517, 596, 612, 634, 704, 764, 804, 814, 834, 836, 897, 901, 921, 976, 978, 996, 997, 1014, 1039, 1045, 1073, 1075, 1100, 1112, 1128, 1167, 1170, 1189, 1196, 1239, 1273, 1276, 1284, 1328, 1336, 1342, 1347, 1348, 1361, 1397, 1409, 1413, 1420, 1491, 1492, 1498, 1507, 1516, 1532, 1636, 1652, 3011, 3033, 3037, 3042, 3043, 3049, 3101, 3104, 3105, 3108, 3183, 3190, 3204, 3211, 3218
Zero-point energy: 652.4 kJ/mol
Entropy at 298.15 K (vibrations below 60 cm^-1 counted as 60): 451.1 J/(mol K)
Rotational constants (GHz): 2.135, 0.298, 0.276

F[C@@H]1CC[C@H](c2ccc(Cl)cc2)CC1, C12H14ClF:

Harmonic vibrations (cm^-1): 35, 58, 65, 151, 177, 199, 220, 265, 338, 367, 380, 386, 416, 458, 488, 498, 537, 642, 668, 719, 733, 782, 818, 839, 841, 842, 890, 930, 943, 964, 976, 982, 1018, 1034, 1058, 1087, 1098, 1116, 1121, 1142, 1189, 1198, 1218, 1220, 1249, 1293, 1305, 1325, 1331, 1349, 1376, 1380, 1382, 1401, 1402, 1409, 1444, 1475, 1486, 1489, 1502, 1532, 1620, 1647, 3003, 3033, 3036, 3044, 3046, 3071, 3088, 3090, 3095, 3098, 3176, 3181, 3210, 3212
Zero-point energy: 615.4 kJ/mol
Entropy at 298.15 K (vibrations below 60 cm^-1 counted as 60): 461.5 J/(mol K)
Rotational constants (GHz): 1.958, 0.236, 0.230